## Bond lengths and angles, computed (gas phase, atoms numbered as in the SMILES, hydrogens last)

### CO[C@@H]1CC[C@@H]2OCC[C@@]2(OC(F)(F)F)CS1

bond: length (Å)
- C1-O2: 1.413
- O2-C3: 1.398
- C3-C4: 1.524
- C4-C5: 1.528
- C5-C6: 1.509
- C6-O7: 1.416
- O7-C8: 1.431
- C8-C9: 1.529
- C9-C10: 1.527
- C10-O11: 1.442
- O11-C12: 1.333
- C12-F13: 1.339
- C12-F14: 1.323
- C12-F15: 1.344
- C10-C16: 1.522
- C16-S17: 1.808
- S17-C3: 1.837
- C10-C6: 1.529

angle: value (degrees)
- C1-O2-C3: 114.0
- O2-C3-C4: 107.2
- O2-C3-S17: 114.1
- C4-C3-S17: 116.4
- C3-C4-C5: 115.2
- C4-C5-C6: 114.2
- C5-C6-O7: 109.3
- C5-C6-C10: 117.8
- O7-C6-C10: 104.9
- C6-O7-C8: 109.2
- O7-C8-C9: 106.3
- C8-C9-C10: 102.8
- C9-C10-O11: 112.4
- C9-C10-C16: 113.5

### CO[C@@H]1CC[C@H]2OCC[C@@]2(OC(F)(F)F)CS1

bond: length (Å)
- C1-O2: 1.415
- O2-C3: 1.401
- C3-C4: 1.516
- C4-C5: 1.527
- C5-C6: 1.519
- C6-O7: 1.420
- O7-C8: 1.418
- C8-C9: 1.520
- C9-C10: 1.530
- C10-O11: 1.468
- O11-C12: 1.334
- C12-F13: 1.341
- C12-F14: 1.341
- C12-F15: 1.325
- C10-C16: 1.524
- C16-S17: 1.803
- S17-C3: 1.826
- C10-C6: 1.562

angle: value (degrees)
- C1-O2-C3: 113.9
- O2-C3-C4: 107.9
- O2-C3-S17: 113.0
- C4-C3-S17: 114.1
- C3-C4-C5: 115.5
- C4-C5-C6: 116.9
- C5-C6-O7: 109.1
- C5-C6-C10: 120.3
- O7-C6-C10: 105.6
- C6-O7-C8: 105.8
- O7-C8-C9: 103.5
- C8-C9-C10: 103.0
- C9-C10-O11: 103.3
- C9-C10-C16: 114.0

### CC(=O)/C=C(/O)c1ccc(Cl)cc1

bond: length (Å)
- C1-C2: 1.510
- C2=O3: 1.218
- C2-C4: 1.471
- C4=C5: 1.347
- C5-O6: 1.361
- C5-C7: 1.477
- C7:C8: 1.394
- C8:C9: 1.386
- C9:C10: 1.390
- C10-Cl11: 1.729
- C10:C12: 1.387
- C12:C13: 1.389
- C13:C7: 1.396

angle: value (degrees)
- C1-C2-O3: 121.0
- C1-C2-C4: 114.5
- O3-C2-C4: 124.5
- C2-C4-C5: 126.5
- C4-C5-O6: 116.9
- C4-C5-C7: 128.3
- O6-C5-C7: 114.7
- C5-C7-C8: 121.6
- C5-C7-C13: 119.1
- C8-C7-C13: 119.3
- C7-C8-C9: 120.4
- C8-C9-C10: 119.3
- C9-C10-Cl11: 119.4
- C9-C10-C12: 121.3